Bond lengths and angles (computed, isolated molecules, atoms numbered as in the SMILES, hydrogens last)

C#CCN(CC)c1cnc(/N=C\c2ccc([Si](C)(C)C)nc2)s1:

bond,length (Å)
C1#C2,1.206
C2-C3,1.472
C3-N4,1.456
N4-C5,1.467
C5-C6,1.516
N4-C7,1.396
C7:C8,1.367
C8:N9,1.380
N9:C10,1.293
C10-N11,1.394
N11=C12,1.279
C12-C13,1.474
C13:C14,1.395
C14:C15,1.385
C15:C16,1.399
C16-Si17,1.887
Si17-C18,1.864
Si17-C19,1.863
Si17-C20,1.869
C16:N21,1.351
N21:C22,1.331
C10:S23,1.741
S23:C7,1.741
C22:C13,1.397
C1-H24,1.062
C3-H25,1.088
C3-H26,1.089
C5-H27,1.097
C5-H28,1.089
C6-H29,1.089
C6-H30,1.088
C6-H31,1.089
C8-H32,1.078
C12-H33,1.088
C14-H34,1.081
C15-H35,1.082
C18-H36,1.091
C18-H37,1.091
C18-H38,1.090
C19-H39,1.090
C19-H40,1.090
C19-H41,1.091
C20-H42,1.091
C20-H43,1.091
C20-H44,1.091
C22-H45,1.085

angle,value (degrees)
C1-C2-C3,177.8
C2-C3-N4,114.2
C3-N4-C5,114.6
C3-N4-C7,113.3
C5-N4-C7,114.6
N4-C5-C6,112.5
N4-C7-C8,129.9
N4-C7-S23,120.8
C8-C7-S23,109.1
C7-C8-N9,116.1
C8-N9-C10,110.6
N9-C10-N11,125.8
N9-C10-S23,115.4
N11-C10-S23,118.7

O=C(CCCO)OC(=O)CC(F)F:

bond,length (Å)
O1=C2,1.184
C2-C3,1.498
C3-C4,1.522
C4-C5,1.523
C5-O6,1.417
C2-O7,1.431
O7-C8,1.341
C8=O9,1.206
C8-C10,1.503
C10-C11,1.507
C11-F12,1.356
C11-F13,1.357
C3-H14,1.088
C3-H15,1.093
C4-H16,1.091
C4-H17,1.090
C5-H18,1.093
C5-H19,1.089
O6-H20,0.961
C10-H21,1.087
C10-H22,1.091
C11-H23,1.087

angle,value (degrees)
O1-C2-C3,127.9
O1-C2-O7,118.1
C3-C2-O7,113.8
C2-C3-C4,112.3
C3-C4-C5,112.3
C4-C5-O6,112.0
C2-O7-C8,115.5
O7-C8-O9,123.7
O7-C8-C10,111.7
O9-C8-C10,124.7
C8-C10-C11,111.4
C10-C11-F12,109.4
C10-C11-F13,108.9
F12-C11-F13,107.4

OB(O)c1ccc(OC(F)(F)F)s1:

bond,length (Å)
O1-B2,1.358
B2-O3,1.364
B2-C4,1.553
C4:C5,1.377
C5:C6,1.416
C6:C7,1.364
C7-O8,1.380
O8-C9,1.357
C9-F10,1.317
C9-F11,1.329
C9-F12,1.331
C7:S13,1.712
S13:C4,1.721
O1-H14,0.959
O3-H15,0.957
C5-H16,1.081
C6-H17,1.078

angle,value (degrees)
O1-B2-O3,118.7
O1-B2-C4,118.1
O3-B2-C4,123.1
B2-C4-C5,129.0
B2-C4-S13,120.5
C5-C4-S13,110.4
C4-C5-C6,114.2
C5-C6-C7,110.5
C6-C7-O8,126.4
C6-C7-S13,113.4
O8-C7-S13,120.1
C7-O8-C9,115.8
O8-C9-F10,107.3
O8-C9-F11,112.2

CCCO[C@@H]1CCN(C[C@@H](O)NC)C1:

bond,length (Å)
C1-C2,1.522
C2-C3,1.512
C3-O4,1.414
O4-C5,1.415
C5-C6,1.533
C6-C7,1.522
C7-N8,1.463
N8-C9,1.450
C9-C10,1.523
C10-O11,1.440
C10-N12,1.419
N12-C13,1.453
N8-C14,1.459
C14-C5,1.538
C1-H15,1.089
C1-H16,1.088
C1-H17,1.091
C2-H18,1.092
C2-H19,1.091
C3-H20,1.098
C3-H21,1.097
C5-H22,1.095
C6-H23,1.087
C6-H24,1.088
C7-H25,1.085
C7-H26,1.103
C9-H27,1.091
C9-H28,1.103
C10-H29,1.096
O11-H30,0.960
N12-H31,1.012
C13-H32,1.088
C13-H33,1.092
C13-H34,1.090
C14-H35,1.089
C14-H36,1.103

angle,value (degrees)
C1-C2-C3,112.5
C2-C3-O4,108.6
C3-O4-C5,112.6
O4-C5-C6,108.9
O4-C5-C14,112.5
C6-C5-C14,104.1
C5-C6-C7,104.3
C6-C7-N8,102.2
C7-N8-C9,115.4
C7-N8-C14,103.8
C9-N8-C14,112.1
N8-C9-C10,113.1
C9-C10-O11,111.6
C9-C10-N12,109.4

O=C(O)CC1=C[C@@H]1c1ccc(C(F)(F)F)cc1:

bond,length (Å)
O1=C2,1.200
C2-O3,1.349
C2-C4,1.508
C4-C5,1.471
C5=C6,1.290
C6-C7,1.509
C7-C8,1.490
C8:C9,1.395
C9:C10,1.388
C10:C11,1.390
C11-C12,1.497
C12-F13,1.343
C12-F14,1.337
C12-F15,1.339
C11:C16,1.391
C16:C17,1.388
C7-C5,1.506
C17:C8,1.396
O3-H18,0.966
C4-H19,1.091
C4-H20,1.093
C6-H21,1.073
C7-H22,1.088
C9-H23,1.082
C10-H24,1.080
C16-H25,1.080
C17-H26,1.082

angle,value (degrees)
O1-C2-O3,123.2
O1-C2-C4,126.3
O3-C2-C4,110.5
C2-C4-C5,113.0
C4-C5-C6,152.0
C4-C5-C7,143.0
C6-C5-C7,64.8
C5-C6-C7,64.5
C6-C7-C8,121.1
C6-C7-C5,50.7
C8-C7-C5,120.3
C7-C8-C9,119.8
C7-C8-C17,121.6
C9-C8-C17,118.6